## Bonds broken and formed (computed, isolated molecules, 298.15 K, bond dissociation enthalpies in kJ/mol, ±2 kJ/mol)

NC(=O)CC(O)CC1CC1 + N -> NN + O=CCC(O)CC1CC1; broken N-C in NC(=O)CC(O)CC1CC1 419, N-H in N 449; formed N-N in NN 274, C-H in O=CCC(O)CC1CC1 376; ΔH 868 - 650 = 218 kJ/mol

NC(=O)CC(O)COP(=O)(O)O + CCl -> CC(O)COP(=O)(O)O + NC(=O)CCl; broken C-C in NC(=O)CC(O)COP(=O)(O)O 355, C-Cl in CCl 350; formed C-C in CC(O)COP(=O)(O)O 359, C-Cl in NC(=O)CCl 336; ΔH 705 - 695 = 10 kJ/mol